Tautomeric equilibria (computed, isolated molecules, 298.15 K, ±0.3 to 0.9 kcal/mol)

tautomer A: tautomer B; ΔH (A to B) (kcal/mol); ΔG (A to B) (kcal/mol)
C=C(C)C(O)C=CC(=O)S: C=C(C)C(O)C=CC(O)=S; 3.0; 3.4
COC(=O)C1CCC(C(F)(F)F)C1: COC(O)=C1CCC(C(F)(F)F)C1; 27.6; 26.6
BrC1CC1C#Cc1ccc(Nc2nnc[nH]2)c2ccncc12: BrC1CC1C#Cc1ccc(N=c2[nH]cn[nH]2)c2ccncc12; 1.3; 1.0
BrC1CC1C#Cc1ccc(Nc2nnc[nH]2)c2ccncc12: BrC1CC1C#Cc1ccc(N=c2nc[nH][nH]2)c2ccncc12; 13.9; 14.0
BrC1CC1C#Cc1ccc(Nc2nnc[nH]2)c2ccncc12: BrC1CC1C#Cc1ccc(Nc2ncn[nH]2)c2ccncc12; -6.5; -6.5
BrC1CC1C#Cc1ccc(Nc2nnc[nH]2)c2ccncc12: BrC1CC1C#Cc1ccc(Nc2nc[nH]n2)c2ccncc12; -9.0; -9.0
COC(=O)c1cccc(C(=O)NCC=O)c1: COC(=O)c1cccc(C(O)=NCC=O)c1; 14.4; 15.1
COC(=O)c1cccc(C(=O)NCC=O)c1: COC(=O)c1cccc(C(=O)NC=CO)c1; 4.1; 5.1
COC(=O)c1cccc(C(=O)NCC=O)c1: COC(=O)c1cccc(C(O)=NC=CO)c1; 15.6; 16.1
CN(C[N+](=O)[O-])C1CCC(C=O)CCC1[Si](C)(C)C: CN(C=[N+]([O-])O)C1CCC(C=O)CCC1[Si](C)(C)C; 11.1; 10.8
CN(C[N+](=O)[O-])C1CCC(C=O)CCC1[Si](C)(C)C: CN(C=[N+]([O-])O)C1CCC(=CO)CCC1[Si](C)(C)C; 17.1; 16.9
CN(C[N+](=O)[O-])C1CCC(C=O)CCC1[Si](C)(C)C: CN(C[N+](=O)[O-])C1CCC(=CO)CCC1[Si](C)(C)C; 6.1; 6.0
CNc1ccc(NC(C)=O)cc1C#N: C=C(O)Nc1ccc(NC)c(C#N)c1; 24.1; 24.7
O=C(CB(O)O)OO: OOC(O)=CB(O)O; 19.1; 18.7
NC(C(=O)NCBr)c1ccccc1: NC(C(O)=NCBr)c1ccccc1; 14.5; 14.5
NC(C(=O)NCBr)c1ccccc1: NC(=C(O)NCBr)c1ccccc1; 17.0; 17.3
NC(C(=O)NCBr)c1ccccc1: N=C(c1ccccc1)C(O)NCBr; 17.9; 18.3
NC(=O)c1cccc2ccc(C(F)(F)F)cc12: N=C(O)c1cccc2ccc(C(F)(F)F)cc12; 12.0; 12.2
O=C(CCl)Nc1cccc(C2CC2)c1: OC(CCl)=Nc1cccc(C2CC2)c1; 13.5; 13.8
O=C(CCl)Nc1cccc(C2CC2)c1: OC(=CCl)Nc1cccc(C2CC2)c1; 24.3; 24.3
C=CNCC(=O)O: CC=NCC(=O)O; -3.8; -4.1
C=CNCC(=O)O: C=CNC=C(O)O; 23.6; 23.9
C=CNCC(=O)O: CC=NC=C(O)O; 12.1; 12.0
CC(=O)CCC(=O)c1ccc(Cl)cc1: C=C(O)CC=C(O)c1ccc(Cl)cc1; 22.2; 22.9
CC(=O)CCC(=O)c1ccc(Cl)cc1: CC(=O)CC=C(O)c1ccc(Cl)cc1; 9.1; 9.6
CC(=O)CCC(=O)c1ccc(Cl)cc1: C=C(O)CCC(=O)c1ccc(Cl)cc1; 11.9; 12.8
CC(=O)CCC(=O)c1ccc(Cl)cc1: CC(O)=CCC(=O)c1ccc(Cl)cc1; 9.4; 10.2